# Computed bond strengths (isolated molecules, 298.15 K, from a machine-learned potential, ±2 kJ/mol)

## O=C(O)CCCCCCl

bond: radicals formed; bond dissociation enthalpy (kJ/mol)
O-H: [O]C(=O)CCCCCCl + hydrogen atom ([H]); 458.2
C-O: O=[C]CCCCCCl + hydroxyl radical ([OH]); 457.6
C-H: O=C(O)CC[CH]CCCl + hydrogen atom ([H]); 416.6
C-H: O=C(O)C[CH]CCCCl + hydrogen atom ([H]); 416.5
C-H: O=C(O)CCC[CH]CCl + hydrogen atom ([H]); 410.1
C-H: O=C(O)CCCC[CH]Cl + hydrogen atom ([H]); 407.9
C-H: O=C(O)[CH]CCCCCl + hydrogen atom ([H]); 394.2
C-C: O=[C]O + [CH2]CCCCCl; 389.9
C-C: [CH2]CC(=O)O + [CH2]CCCl; 374.8
C-C: [CH2]CCC(=O)O + [CH2]CCl; 373.0
C-C: [CH2]CCCC(=O)O + [CH2]Cl; 370.6
C-C: [CH2]C(=O)O + [CH2]CCCCl; 359.5
C-Cl: [CH2]CCCCC(=O)O + chlorine atom ([Cl]); 355.8

## Cc1cc(F)on1

C-F: Cc1c[c]on1 + fluorine atom ([F]); 540.3
C-H: Cc1[c]c(F)on1 + hydrogen atom ([H]); 513.0
C-C: methyl radical ([CH3]) + Fc1c[c]no1; 461.2
C-H: [CH2]c1cc(F)on1 + hydrogen atom ([H]); 392.4

## CC(C)COC(=O)c1cccc(S(C)(=O)=O)c1

C-H: CC(C)COC(=O)c1[c]c(S(C)(=O)=O)ccc1 + hydrogen atom ([H]); 482.1
C-H: CC(C)COC(=O)c1cc[c]c(S(C)(=O)=O)c1 + hydrogen atom ([H]); 479.4
C-H: CC(C)COC(=O)c1[c]ccc(S(C)(=O)=O)c1 + hydrogen atom ([H]); 479.2
C-H: CC(C)COC(=O)c1c[c]cc(S(C)(=O)=O)c1 + hydrogen atom ([H]); 474.6
C-C: CC(C)CO[C]=O + CS(=O)(=O)c1c[c]ccc1; 449.8
C-H: [CH2]S(=O)(=O)c1cccc(C(=O)OCC(C)C)c1 + hydrogen atom ([H]); 436.9
C-H: [CH2]C(C)COC(=O)c1cccc(S(C)(=O)=O)c1 + hydrogen atom ([H]); 427.0
C-O: CC(C)C[O] + CS(=O)(=O)c1cccc([C]=O)c1; 425.3
C-H: CC(C)[CH]OC(=O)c1cccc(S(C)(=O)=O)c1 + hydrogen atom ([H]); 411.4
C-H: C[C](C)COC(=O)c1cccc(S(C)(=O)=O)c1 + hydrogen atom ([H]); 407.6
C-O: [CH2]C(C)C + CS(=O)(=O)c1cccc(C([O])=O)c1; 384.5
C-C: methyl radical ([CH3]) + C[CH]COC(=O)c1cccc(S(C)(=O)=O)c1; 373.9
C-C: isopropyl radical (C[CH]C) + [CH2]OC(=O)c1cccc(S(C)(=O)=O)c1; 371.9
C-S: CC(C)COC(=O)c1c[c]ccc1 + C[S](=O)=O; 346.2
C-S: CC(C)COC(=O)c1cccc([S](=O)=O)c1 + methyl radical ([CH3]); 301.0

## CS(=O)(=O)c1ccc(C(F)(F)F)c([N+](=O)[O-])c1

C-H: CS(=O)(=O)c1[c]c([N+](=O)[O-])c(C(F)(F)F)cc1 + hydrogen atom ([H]); 490.3
C-F: CS(=O)(=O)c1ccc([C](F)F)c([N+](=O)[O-])c1 + fluorine atom ([F]); 487.3
C-H: CS(=O)(=O)c1[c]cc(C(F)(F)F)c([N+](=O)[O-])c1 + hydrogen atom ([H]); 484.2
C-H: CS(=O)(=O)c1c[c]c(C(F)(F)F)c([N+](=O)[O-])c1 + hydrogen atom ([H]); 480.6
C-H: [CH2]S(=O)(=O)c1ccc(C(F)(F)F)c([N+](=O)[O-])c1 + hydrogen atom ([H]); 437.4
C-C: CS(=O)(=O)c1cc[c]c([N+](=O)[O-])c1 + F[C](F)F; 435.3
C-S: C[S](=O)=O + O=[N+]([O-])c1c[c]ccc1C(F)(F)F; 337.5
C-S: methyl radical ([CH3]) + O=[N+]([O-])c1cc([S](=O)=O)ccc1C(F)(F)F; 305.4
C-N: CS(=O)(=O)c1c[c]c(C(F)(F)F)cc1 + O=[N+][O-]; 271.9

## O=Cc1cc(Br)on1

C-H: O=Cc1[c]c(Br)on1 + hydrogen atom ([H]); 518.3
C-C: formyl radical ([CH]=O) + Brc1c[c]no1; 419.5
C-H: O=[C]c1cc(Br)on1 + hydrogen atom ([H]); 389.6
C-Br: O=Cc1c[c]on1 + bromine atom ([Br]); 354.2